Enthalpies of homolysis (calculated, gas phase, 298.15 K, some bonds left out, machine-learned potential, ±0.02 eV):

CC(=O)NCC(=O)NO:

bond: radicals formed | enthalpy of homolysis (eV)
- N-O: CC(=O)NCC([NH])=O + hydroxyl radical, [OH] | 3.125
- C-N: CC(=O)NC[C]=O + [NH]O | 3.520
- O-H: CC(=O)NCC(=O)N[O] + hydrogen atom, [H] | 3.524
- C-H: CC(=O)N[CH]C(=O)NO + hydrogen atom, [H] | 3.717
- N-H: CC(=O)NCC(=O)[N]O + hydrogen atom, [H] | 3.794
- C-C: methyl radical, [CH3] + O=[C]NCC(=O)NO | 3.961
- C-N: CC([NH])=O + [CH2]C(=O)NO | 4.046
- C-N: acetyl radical, C[C]=O + [NH]CC(=O)NO | 4.196
- C-H: [CH2]C(=O)NCC(=O)NO + hydrogen atom, [H] | 4.274
- N-H: CC(=O)[N]CC(=O)NO + hydrogen atom, [H] | 4.749

CC(=O)NO:

- N-O: CC([NH])=O + hydroxyl radical, [OH] | 3.049
- O-H: CC(=O)N[O] + hydrogen atom, [H] | 3.369
- C-N: acetyl radical, C[C]=O + [NH]O | 3.382
- N-H: CC(=O)[N]O + hydrogen atom, [H] | 3.680
- C-H: [CH2]C(=O)NO + hydrogen atom, [H] | 4.258

CC(C)CC(=O)NO:

- N-O: CC(C)CC([NH])=O + hydroxyl radical, [OH] | 3.071
- O-H: CC(C)CC(=O)N[O] + hydrogen atom, [H] | 3.393
- C-N: CC(C)C[C]=O + [NH]O | 3.402
- C-C: isopropyl radical, C[CH]C + [CH2]C(=O)NO | 3.675
- N-H: CC(C)CC(=O)[N]O + hydrogen atom, [H] | 3.696
- C-C: methyl radical, [CH3] + C[CH]CC(=O)NO | 3.877
- C-H: CC(C)[CH]C(=O)NO + hydrogen atom, [H] | 4.143
- C-H: C[C](C)CC(=O)NO + hydrogen atom, [H] | 4.221
- C-H: [CH2]C(C)CC(=O)NO + hydrogen atom, [H] | 4.418

CCC(=O)NO:

- N-O: CCC([NH])=O + hydroxyl radical, [OH] | 3.030
- O-H: CCC(=O)N[O] + hydrogen atom, [H] | 3.354
- C-N: CC[C]=O + [NH]O | 3.368
- N-H: CCC(=O)[N]O + hydrogen atom, [H] | 3.658
- C-C: methyl radical, [CH3] + [CH2]C(=O)NO | 3.725
- C-H: C[CH]C(=O)NO + hydrogen atom, [H] | 4.031
- C-H: [CH2]CC(=O)NO + hydrogen atom, [H] | 4.411

COC(=O)CC(=O)NO:

- N-O: COC(=O)CC([NH])=O + hydroxyl radical, [OH] | 3.152
- O-H: COC(=O)CC(=O)N[O] + hydrogen atom, [H] | 3.496
- C-N: COC(=O)C[C]=O + [NH]O | 3.520
- N-H: COC(=O)CC(=O)[N]O + hydrogen atom, [H] | 3.841
- C-C: CO[C]=O + [CH2]C(=O)NO | 3.903
- C-O: methyl radical, [CH3] + [O]C(=O)CC(=O)NO | 3.948
- C-H: COC(=O)[CH]C(=O)NO + hydrogen atom, [H] | 3.993
- C-H: [CH2]OC(=O)CC(=O)NO + hydrogen atom, [H] | 4.345
- C-O: methoxy radical, C[O] + O=[C]CC(=O)NO | 4.434

COCCC(=O)NO:

- N-O: COCCC([NH])=O + hydroxyl radical, [OH] | 3.116
- C-N: COCC[C]=O + [NH]O | 3.479
- O-H: COCCC(=O)N[O] + hydrogen atom, [H] | 3.490
- C-C: [CH2]OC + [CH2]C(=O)NO | 3.664
- C-O: methyl radical, [CH3] + [O]CCC(=O)NO | 3.692
- N-H: COCCC(=O)[N]O + hydrogen atom, [H] | 3.755
- C-O: methoxy radical, C[O] + [CH2]CC(=O)NO | 3.805
- C-H: CO[CH]CC(=O)NO + hydrogen atom, [H] | 4.143
- C-H: COC[CH]C(=O)NO + hydrogen atom, [H] | 4.188
- C-H: [CH2]OCCC(=O)NO + hydrogen atom, [H] | 4.220